Computed positions (pm), a relaxed molecule. Atoms in the order of the SMILES, hydrogens last

atom x y z
C1 91.2 83.2 166.3
C2 22.6 -46.0 135.0
C3 -6.5 -92.2 13.2
O4 -72.1 -210.4 -9.4
C5 25.9 -25.4 -116.7
C6 -83.5 67.1 -164.5
F7 -200.8 5.1 -177.2
F8 -52.3 118.7 -284.2
F9 -101.7 170.0 -80.9
H10 22.9 152.2 216.0
H11 128.1 133.2 77.1
H12 175.4 66.8 233.5
H13 -7.5 -106.7 219.7
H14 -97.8 -248.2 75.1
H15 116.7 33.8 -109.6
H16 39.8 -101.2 -193.5

Bonds of each atom but hydrogen, with their lengths:
C1: C2 149.6, H10 109.1, H11 108.7, H12 109.0
C2: C1 149.6, C3 133.5, H13 108.5
C3: C2 133.5, O4 137.1, C5 149.6
O4: C3 137.1, H14 96.1
C5: C3 149.6, C6 151.0, H15 108.6, H16 108.8
C6: C5 151.0, F7 133.3, F8 134.0, F9 133.8
F7: C6 133.3
F8: C6 134.0
F9: C6 133.8

Double bond: C2=C3

C2=C3 E: C1 and O4 on opposite sides

SMILES: C/C=C(/O)CC(F)(F)F